Geometry and vibrations of CC(=O)O[C@@H]1CN1c1ccco1, C8H9NO3 (calculated, isolated molecules, Å, at the energy minimum)

Frequencies (harmonic, cm-1): 32, 54, 61, 87, 96, 159, 224, 314, 371, 436, 450, 479, 603, 610, 632, 684, 718, 736, 809, 836, 877, 884, 896, 915, 944, 1009, 1023, 1033, 1072, 1080, 1104, 1128, 1139, 1170, 1185, 1250, 1259, 1270, 1316, 1405, 1415, 1432, 1481, 1488, 1504, 1555, 1660, 1819, 3067, 3141, 3142, 3184, 3198, 3245, 3262, 3280, 3294
Zero-point energy: 102.2 kcal/mol
Entropy at 298.15 K (vibrations below 60 cm^-1 counted as 60): 443.4 J/(mol K)
Rotational constants (GHz): 2.200, 0.537, 0.482

21
C8H9NO3
C 0.408 -0.461 3.850
C -0.121 -0.353 2.454
O -0.990 0.385 2.078
O 0.526 -1.217 1.627
C 0.130 -1.125 0.288
C 1.086 -1.580 -0.726
N 0.839 -0.138 -0.497
C 0.104 0.560 -1.454
C 0.135 1.867 -1.803
C -0.851 2.025 -2.831
C -1.400 0.804 -3.025
O -0.829 -0.114 -2.191
H 1.440 -0.117 3.865
H -0.195 0.150 4.512
H 0.400 -1.499 4.173
H -0.933 -1.228 0.126
H 2.065 -1.907 -0.408
H 0.684 -2.020 -1.627
H 0.776 2.613 -1.372
H -1.113 2.928 -3.354
H -2.160 0.429 -3.683